## Heats of reaction (calculated, isolated molecules, 298.15 K, from a machine-learned potential, ±0.7 kcal/mol)

reaction: reaction enthalpy (kcal/mol)
- CC(=O)Nc1cccc(NC(=O)CC#N)c1 + O = CC(=O)Nc1cccc(N)c1 + N#CCC(=O)O: 5.6
- CC(=O)Nc1cccc(NC(=O)CC#N)c1 + O = CC(=O)Nc1cccc(NC(=O)CC(N)=O)c1: -21.0
- NCC1CCC(=O)C(C=O)C1 + [H][H] = NCC1CCC(=O)C(CO)C1: -20.8
- NCC1CCC(=O)C(C=O)C1 + NO = NCC1CCC(=NO)C(C=O)C1 + O: -11.9
- NS(=O)(=O)c1c[nH]cn1 + ClCl = NS(=O)(=O)c1nc[nH]c1Cl + Cl: -23.3
- NS(=O)(=O)c1c[nH]cn1 + O[N+](=O)[O-] = NS(=O)(=O)c1nc[nH]c1[N+](=O)[O-] + O: -20.8